**Computed geometry and vibrations of C[C@H](C/C=N\O)c1ccccc1N, C10H14N2O (gas phase, Å, at the energy minimum)**

27
C10H14N2O
C -0.17 -1.33 1.95
C -0.08 -0.81 0.52
C 1.29 -1.16 -0.10
C 1.45 -2.64 -0.30
N 0.98 -3.33 -1.26
O 0.27 -2.51 -2.17
C -0.32 0.68 0.40
C -0.07 1.57 1.44
C -0.25 2.94 1.30
C -0.70 3.44 0.09
C -0.95 2.58 -0.97
C -0.76 1.20 -0.83
N -1.08 0.36 -1.90
H -1.11 -1.04 2.42
H 0.65 -0.94 2.57
H -0.10 -2.42 1.96
H -0.85 -1.32 -0.06
H 1.40 -0.67 -1.06
H 2.07 -0.79 0.56
H 2.00 -3.24 0.42
H -0.02 -3.14 -2.82
H 0.27 1.18 2.39
H -0.05 3.60 2.13
H -0.85 4.50 -0.04
H -1.31 2.97 -1.91
H -0.59 -0.52 -1.95
H -1.11 0.82 -2.79

Frequencies (harmonic, cm-1): 51, 72, 96, 108, 187, 217, 224, 266, 296, 323, 355, 383, 399, 420, 477, 502, 519, 561, 574, 616, 627, 695, 747, 760, 772, 846, 862, 880, 907, 908, 925, 950, 983, 1014, 1041, 1067, 1081, 1119, 1139, 1172, 1176, 1211, 1265, 1283, 1310, 1328, 1334, 1351, 1365, 1380, 1402, 1418, 1489, 1497, 1507, 1514, 1539, 1631, 1656, 1688, 1706, 3036, 3040, 3058, 3106, 3109, 3121, 3164, 3180, 3185, 3194, 3209, 3556, 3663, 3847
Zero-point energy: 6.240 eV
Entropy at 298.15 K (vibrations below 60 cm^-1 counted as 60): 458.3 J/(mol K)
Rotational constants (GHz): 1.509, 0.515, 0.414